Bond lengths and angles (calculated, isolated molecules, atoms numbered as in the SMILES, hydrogens last)

**CSC(=O)C(=O)[SiH3]**

bond: length (Å)
- C1-S2: 1.800
- S2-C3: 1.749
- C3=O4: 1.212
- C3-C5: 1.533
- C5=O6: 1.211
- C5-Si7: 1.927

angle: value (degrees)
- C1-S2-C3: 97.2
- S2-C3-O4: 125.8
- S2-C3-C5: 114.8
- O4-C3-C5: 119.3
- C3-C5-O6: 120.2
- C3-C5-Si7: 115.2
- O6-C5-Si7: 124.7

**CC#CC[C@H](C=O)c1ccc(F)cc1**

bond: length (Å)
- C1-C2: 1.460
- C2#C3: 1.206
- C3-C4: 1.461
- C4-C5: 1.532
- C5-C6: 1.512
- C6=O7: 1.206
- C5-C8: 1.511
- C8:C9: 1.393
- C9:C10: 1.391
- C10:C11: 1.382
- C11-F12: 1.343
- C11:C13: 1.383
- C13:C14: 1.389
- C14:C8: 1.396

angle: value (degrees)
- C1-C2-C3: 179.2
- C2-C3-C4: 177.7
- C3-C4-C5: 111.4
- C4-C5-C6: 111.3
- C4-C5-C8: 112.9
- C6-C5-C8: 108.8
- C5-C6-O7: 124.4
- C5-C8-C9: 121.1
- C5-C8-C14: 120.0
- C9-C8-C14: 118.9
- C8-C9-C10: 121.0
- C9-C10-C11: 118.4
- C10-C11-F12: 118.9
- C10-C11-C13: 122.3

**CC(=O)CCCOC=O**

bond: length (Å)
- C1-C2: 1.502
- C2=O3: 1.212
- C2-C4: 1.517
- C4-C5: 1.520
- C5-C6: 1.514
- C6-O7: 1.449
- O7-C8: 1.331
- C8=O9: 1.202

angle: value (degrees)
- C1-C2-O3: 122.3
- C1-C2-C4: 116.4
- O3-C2-C4: 121.3
- C2-C4-C5: 113.0
- C4-C5-C6: 113.7
- C5-C6-O7: 111.1
- C6-O7-C8: 116.9
- O7-C8-O9: 126.5

**C[C@H]1C[C@H](CO)CO1**

bond: length (Å)
- C1-C2: 1.514
- C2-C3: 1.541
- C3-C4: 1.534
- C4-C5: 1.523
- C5-O6: 1.417
- C4-C7: 1.523
- C7-O8: 1.425
- O8-C2: 1.442

angle: value (degrees)
- C1-C2-C3: 113.3
- C1-C2-O8: 110.2
- C3-C2-O8: 106.0
- C2-C3-C4: 104.5
- C3-C4-C5: 112.5
- C3-C4-C7: 101.0
- C5-C4-C7: 111.6
- C4-C5-O6: 113.3
- C4-C7-O8: 104.2
- C7-O8-C2: 107.2

**C[C@H]1C[C@@H](CO)CO1**

bond: length (Å)
- C1-C2: 1.507
- C2-C3: 1.543
- C3-C4: 1.540
- C4-C5: 1.523
- C5-O6: 1.417
- C4-C7: 1.527
- C7-O8: 1.422
- O8-C2: 1.435

angle: value (degrees)
- C1-C2-C3: 115.2
- C1-C2-O8: 108.6
- C3-C2-O8: 105.4
- C2-C3-C4: 104.4
- C3-C4-C5: 112.1
- C3-C4-C7: 101.7
- C5-C4-C7: 111.0
- C4-C5-O6: 113.0
- C4-C7-O8: 104.0
- C7-O8-C2: 105.3